Computed binding of pairs of molecules (isolated molecules, best geometry found, against the relaxed molecules far apart, ±0.4 kJ/mol)

pair	interaction energy (kJ/mol)
Clc1cnco1 with NC=O	-35
C/N=C(/[SiH3])CO with COC	-31
C=C(C)C(=O)O with OC=O	-31
c1ccoc1 with NO	-16
COC with N#Cc1ccccc1	-21
N/C=N/N with CO	-44